Vibrations of CC[C@H]1S[C@H](N(C)CNC(C)=O)C[C@H]1N(C)C, C12H25N3OS (computed, isolated molecules, harmonic)

Frequencies (harmonic, cm-1): 29, 34, 41, 47, 70, 77, 104, 114, 129, 154, 179, 204, 235, 239, 257, 265, 279, 302, 310, 332, 343, 354, 385, 410, 427, 446, 468, 478, 502, 574, 600, 630, 638, 665, 715, 736, 774, 823, 843, 899, 918, 932, 971, 1005, 1035, 1045, 1057, 1066, 1074, 1078, 1084, 1102, 1115, 1120, 1139, 1159, 1162, 1179, 1199, 1205, 1216, 1235, 1266, 1277, 1288, 1300, 1313, 1318, 1338, 1344, 1363, 1388, 1396, 1404, 1409, 1415, 1423, 1442, 1461, 1473, 1478, 1480, 1489, 1496, 1497, 1500, 1502, 1509, 1510, 1512, 1514, 1520, 1528, 1554, 1755, 2898, 2930, 2942, 2986, 3037, 3039, 3053, 3056, 3063, 3071, 3078, 3079, 3088, 3090, 3090, 3110, 3117, 3123, 3134, 3138, 3138, 3138, 3140, 3151, 3650
Zero-point energy: 981.0 kJ/mol
Entropy at 298.15 K (vibrations below 60 cm^-1 counted as 60): 605.5 J/(mol K)
Rotational constants (GHz): 0.725, 0.220, 0.193